Calculated geometry and vibrations (isolated molecules, Å, at the energy minimum)

C=C(S)CO/C=C\O, C5H8O2S:

Frequencies (harmonic, cm-1): 29, 64, 92, 168, 224, 247, 340, 365, 399, 484, 554, 586, 657, 702, 740, 763, 886, 903, 942, 948, 982, 1054, 1098, 1134, 1227, 1248, 1305, 1367, 1380, 1424, 1446, 1492, 1667, 1734, 2703, 3040, 3114, 3152, 3212, 3246, 3253, 3788
Zero-point energy: 77.4 kcal/mol
Entropy at 298.15 K (vibrations below 60 cm^-1 counted as 60): 400.1 J/(mol K)
Rotational constants (GHz): 3.534, 0.830, 0.765

16
C=C(S)CO/C=C\O
C 0.5984 0.1984 0.9857
H -1.1431 -0.0310 -0.9099
O 0.5550 -0.8633 0.0388
C -0.3154 2.4964 0.7597
H -0.2218 0.0975 1.6998
H 0.3409 -3.0770 -0.1824
C 0.5317 1.5543 0.3395
H -1.9764 -2.2886 -1.5822
H -0.3414 3.4807 0.3156
C -0.6401 -0.9490 -0.6455
O -0.4438 -3.3131 -0.6890
H -0.9885 2.2909 1.5800
H 1.8768 0.5984 -1.2739
S 1.6990 1.8816 -0.9377
H 1.5488 0.0781 1.5022
C -1.0801 -2.1544 -1.0008

CO[C@H]1C[C@@H](c2ccccc2)CCC1=O, C13H16O2:

Frequencies (harmonic, cm-1): 33, 55, 71, 109, 129, 155, 190, 230, 237, 284, 293, 302, 375, 411, 440, 459, 505, 551, 599, 618, 628, 712, 714, 752, 774, 829, 858, 871, 905, 928, 929, 988, 998, 1006, 1018, 1039, 1051, 1070, 1088, 1093, 1122, 1129, 1169, 1173, 1184, 1187, 1201, 1224, 1238, 1247, 1279, 1292, 1310, 1331, 1346, 1350, 1359, 1375, 1396, 1406, 1477, 1480, 1489, 1493, 1497, 1505, 1523, 1534, 1632, 1654, 1784, 2940, 3004, 3006, 3031, 3039, 3046, 3091, 3093, 3103, 3120, 3148, 3168, 3172, 3186, 3196, 3208
Zero-point energy: 166.2 kcal/mol
Entropy at 298.15 K (vibrations below 60 cm^-1 counted as 60): 484.8 J/(mol K)
Rotational constants (GHz): 1.428, 0.295, 0.277

31
CO[C@H]1C[C@@H](c2ccccc2)CCC1=O
H -1.5099 -1.9927 -0.3821
C 0.5252 -1.4522 -0.8266
C 0.3626 0.0065 -0.4775
H -1.0413 -0.2603 1.1508
H 2.5924 -1.2572 -1.3533
C -1.1221 2.3632 0.3790
O -2.1200 2.9433 0.7393
H -1.4873 2.7000 -1.6856
H 0.6420 -0.2811 1.6545
C 1.9178 -3.2790 -1.6010
H -0.6988 2.9829 4.2845
C -0.5447 -2.3440 -0.7242
C -0.0651 0.1996 0.9791
C 0.8468 -4.1569 -1.4937
H -0.9770 3.7971 2.7326
H 0.9702 -5.2001 -1.7472
H -1.2244 -4.3615 -0.9669
C -0.7414 2.1979 -1.0736
O -0.5722 1.7594 2.6865
H 0.8210 2.1440 1.2199
C 1.7541 -1.9375 -1.2695
C -0.6196 0.7105 -1.4170
C -0.3863 -3.6843 -1.0545
H 2.8802 -3.6353 -1.9408
C -0.3814 3.0446 3.2482
H -0.2947 0.5906 -2.4508
H 0.2261 2.6821 -1.2367
H 1.3413 0.4824 -0.6055
H 0.6763 3.3246 3.2131
C -0.1683 1.6758 1.3528
H -1.6014 0.2376 -1.3338